Isomers (calculated, gas phase, 298.15 K)

C6H9N3 (±0.018 eV)

isomer: relative enthalpy (eV)
NNc1cccc(N)c1: 0.835
CCc1ncc(N)cn1: 0.000

C8H15N (±0.018 eV)

C#C[C@@H](C)CCN(C)C: 2.261
CC(C)CC[C@@H](C)C#N: 0.000

C13H17NO2 (±0.011 eV)

Cc1ccc(CC(=O)O/N=C\C(C)C)cc1: 0.038
Cc1ccc(CC(=O)O/N=C/C(C)C)cc1: 0.000

C6H5NO (±0.008 eV)

C#C/C=C(/O)CC#N: 0.170
C#C/C=C(\O)CC#N: 0.000

C5H4BrF3O2 (±0.009 eV)

O=C1OC[C@@H](C(F)(F)F)[C@H]1Br: 0.103
O=C1OC[C@@H](C(F)(F)F)[C@@H]1Br: 0.000

C13H25N2O2PS (±0.013 eV)

CC(=O)N[C@@]1(C(N)=O)CSC[C@H]1C(C)(C)CP(C)C: 0.074
CC(=O)N[C@@]1(C(N)=O)CSC[C@@H]1C(C)(C)CP(C)C: 0.000